Vibrations, computed (gas phase, harmonic):

**C=CC[C@H](CC=O)c1ccc(F)cc1, C12H13FO**

Frequencies (harmonic, cm-1): 31, 48, 64, 76, 79, 146, 176, 195, 205, 232, 324, 368, 413, 423, 436, 462, 526, 545, 626, 650, 685, 709, 741, 790, 831, 844, 851, 918, 935, 939, 945, 958, 977, 983, 1024, 1034, 1089, 1095, 1118, 1145, 1178, 1214, 1227, 1252, 1266, 1298, 1316, 1323, 1331, 1343, 1369, 1399, 1419, 1448, 1453, 1458, 1490, 1552, 1643, 1659, 1694, 1779, 2924, 3016, 3017, 3050, 3065, 3097, 3141, 3153, 3177, 3183, 3214, 3216, 3236
Zero-point energy: 576 kJ/mol
Entropy at 298.15 K (vibrations below 60 cm^-1 counted as 60): 490.5 J/(mol K)
Rotational constants (GHz): 1.130, 0.371, 0.318

**C=CC[C@H](CF)CC=O, C7H11FO**

Frequencies (harmonic, cm-1): 55, 77, 90, 106, 152, 190, 224, 274, 342, 369, 432, 593, 628, 709, 754, 847, 902, 937, 943, 952, 991, 1013, 1022, 1044, 1116, 1158, 1173, 1225, 1254, 1269, 1309, 1327, 1334, 1390, 1406, 1414, 1426, 1458, 1460, 1494, 1526, 1694, 1777, 2930, 3026, 3028, 3040, 3066, 3067, 3085, 3133, 3137, 3146, 3236
Zero-point energy: 441 kJ/mol
Entropy at 298.15 K (vibrations below 60 cm^-1 counted as 60): 418.3 J/(mol K)
Rotational constants (GHz): 1.930, 1.084, 0.801

**C=CCC[C@H](CC=O)C(=O)O, C8H12O3**

Frequencies (harmonic, cm-1): 34, 62, 78, 110, 136, 155, 184, 188, 246, 264, 324, 390, 478, 558, 572, 605, 618, 701, 716, 754, 817, 862, 911, 938, 956, 977, 1030, 1030, 1036, 1102, 1107, 1138, 1176, 1218, 1225, 1278, 1304, 1334, 1337, 1373, 1393, 1407, 1418, 1430, 1454, 1463, 1488, 1494, 1694, 1782, 1813, 2936, 3024, 3027, 3052, 3062, 3063, 3097, 3108, 3140, 3153, 3239, 3765
Zero-point energy: 501 kJ/mol
Entropy at 298.15 K (vibrations below 60 cm^-1 counted as 60): 453.8 J/(mol K)
Rotational constants (GHz): 1.090, 0.984, 0.637

**C=CCC[C@H](CC=O)C(F)F, C8H12F2O**

Frequencies (harmonic, cm-1): 55, 65, 68, 90, 101, 132, 141, 205, 235, 266, 298, 333, 449, 492, 547, 646, 654, 712, 755, 790, 879, 937, 946, 966, 984, 1002, 1021, 1051, 1069, 1109, 1149, 1156, 1191, 1225, 1268, 1282, 1306, 1321, 1342, 1350, 1394, 1397, 1414, 1425, 1431, 1456, 1461, 1486, 1505, 1696, 1783, 2936, 3022, 3033, 3037, 3055, 3069, 3072, 3089, 3097, 3138, 3146, 3236
Zero-point energy: 496 kJ/mol
Entropy at 298.15 K (vibrations below 60 cm^-1 counted as 60): 465.2 J/(mol K)
Rotational constants (GHz): 1.371, 0.638, 0.486

**C=CCC[C@H](CC=O)Oc1ccccc1, C13H16O2**

Frequencies (harmonic, cm-1): 33, 40, 48, 55, 67, 106, 123, 160, 180, 202, 234, 280, 309, 394, 419, 433, 456, 494, 521, 605, 621, 646, 703, 706, 727, 763, 765, 835, 842, 901, 914, 935, 946, 962, 979, 982, 997, 1014, 1020, 1043, 1054, 1066, 1101, 1117, 1138, 1170, 1172, 1195, 1232, 1254, 1275, 1289, 1317, 1323, 1329, 1336, 1359, 1379, 1401, 1418, 1429, 1458, 1461, 1478, 1491, 1500, 1532, 1635, 1652, 1696, 1777, 2934, 3030, 3032, 3038, 3059, 3072, 3077, 3099, 3137, 3146, 3184, 3190, 3204, 3211, 3217, 3235
Zero-point energy: 684 kJ/mol
Entropy at 298.15 K (vibrations below 60 cm^-1 counted as 60): 521.6 J/(mol K)
Rotational constants (GHz): 0.819, 0.329, 0.259

**C=CCC[C@H](CC=O)c1ccc(N)cc1, C13H17NO**

Frequencies (harmonic, cm-1): 30, 33, 45, 55, 84, 92, 145, 165, 182, 187, 277, 294, 325, 358, 378, 405, 417, 443, 455, 526, 532, 561, 629, 651, 652, 719, 743, 823, 831, 837, 852, 866, 898, 937, 949, 953, 972, 985, 1011, 1026, 1033, 1076, 1082, 1104, 1112, 1129, 1146, 1200, 1209, 1227, 1233, 1250, 1301, 1306, 1319, 1324, 1345, 1355, 1360, 1386, 1397, 1424, 1458, 1469, 1473, 1486, 1494, 1558, 1632, 1657, 1675, 1693, 1773, 2941, 3021, 3024, 3032, 3039, 3066, 3082, 3105, 3132, 3143, 3162, 3168, 3180, 3184, 3234, 3567, 3669
Zero-point energy: 716 kJ/mol
Entropy at 298.15 K (vibrations below 60 cm^-1 counted as 60): 524.9 J/(mol K)
Rotational constants (GHz): 0.621, 0.451, 0.324